Bond dissociation enthalpies of NCC1CCCCOC1, computed (isolated molecules, 298.15 K, ±0.02 eV):

| bond | radicals formed | bond dissociation enthalpy (eV) |
| --- | --- | --- |
| N-H | [NH]CC1CCCCOC1 + [H] (hydrogen atom) | 4.283 |
| C-H | NCC1C[CH]CCOC1 + [H] (hydrogen atom) | 4.243 |
| C-H | NCC1[CH]CCCOC1 + [H] (hydrogen atom) | 4.187 |
| C-H | NCC1CC[CH]COC1 + [H] (hydrogen atom) | 4.179 |
| C-H | NC[C]1CCCCOC1 + [H] (hydrogen atom) | 4.113 |
| C-H | NCC1CCC[CH]OC1 + [H] (hydrogen atom) | 4.061 |
| C-H | NCC1[CH]OCCCC1 + [H] (hydrogen atom) | 4.053 |
| C-H | N[CH]C1CCCCOC1 + [H] (hydrogen atom) | 3.991 |
| C-N | [NH2] (amino radical) + [CH2]C1CCCCOC1 | 3.686 |
| C-C | [CH2]N + [CH]1CCCCOC1 | 3.391 |